Enthalpies of isomers, calculated (gas phase, 298.15 K, ±1.2 kJ/mol)

C10H10S

isomer,relative enthalpy (kJ/mol)
C=C[C@@H]1[C@H]2[C@H](c3cccs3)[C@@H]12,196.1
C(#Cc1cccs1)CC1CC1,156.3
C#Cc1ccc(C2CCC2)s1,151.3
C#CCc1cccc(SC)c1,80.0
CC#CCSc1ccccc1,69.5
CSC=C=Cc1ccccc1,49.9
C1=CC(c2cccs2)C=CC1,3.5
C=Cc1ccc(S)c(C=C)c1,0.0

C17H13N3O2

isomer,relative enthalpy (kJ/mol)
O=C(Nc1cccnc1)c1ccc2c(/C=N\O)cccc2c1,9.8
O=C(Nc1cccnc1)c1ccc2c(/C=N/O)cccc2c1,0.0

C11H18N2O3S

isomer,relative enthalpy (kJ/mol)
CO[C@H]1OCCO[C@H](N(C)c2cccs2)[C@@H]1N,10.1
CO[C@H]1OCCO[C@@H](N(C)c2cccs2)[C@H]1N,8.8
CO[C@H]1OCCO[C@H](N(C)c2cccs2)[C@H]1N,0.4
CO[C@H]1OCCO[C@@H](N(C)c2cccs2)[C@@H]1N,0.0

C11H21FO4S

isomer,relative enthalpy (kJ/mol)
C[C@](COCCF)(CS(C)(=O)=O)[C@@H]1CCOC1,0.4
C[C@](COCCF)(CS(C)(=O)=O)[C@H]1CCOC1,0.0